## Geometry, computed (gas phase, Å, at the energy minimum)

### c1ccc(CS[C@H]2CC[C@H]3CCCC[C@@H]3C2)cc1, C17H24S

Rotational constants (GHz): 0.635, 0.210, 0.189

42
C17H24S
H -2.15 0.32 -0.42
C -1.59 0.62 -2.89
C -0.85 -0.38 -2.00
H 1.31 3.03 4.39
C -1.62 -0.60 -0.69
H 1.88 -1.66 -1.64
S -1.73 -1.82 1.72
C 0.58 0.07 -1.73
H -0.77 0.01 -4.79
C -0.42 1.76 4.28
H -0.30 -0.10 0.94
C 0.57 1.42 -3.88
H -1.16 -2.28 3.94
H -1.97 0.29 4.05
H 0.25 -2.53 2.91
C -0.71 -1.00 0.47
H -2.60 0.25 -3.10
C -0.84 0.92 -4.18
C -0.91 0.51 3.96
H 2.33 0.76 -2.79
C 0.44 -1.86 -0.05
H -0.80 -1.33 -2.54
H -2.38 -1.37 -0.84
H 0.50 2.37 -3.34
H 0.02 -2.69 -0.61
C -0.05 -0.49 3.49
H -1.39 1.65 -4.77
H 2.85 1.28 3.56
C 0.94 2.05 4.14
H 1.98 -0.97 2.99
C 1.35 -1.01 -0.94
H 1.11 1.62 -4.80
C 1.80 1.06 3.68
H -1.71 1.55 -2.33
H 1.44 -0.52 -3.60
H 1.01 -2.29 0.78
H 2.11 -0.52 -0.33
H 0.53 0.98 -1.13
C 1.32 0.41 -3.03
C -0.58 -1.85 3.12
H -1.10 2.53 4.64
C 1.31 -0.20 3.36

### c1ccc(CS[C@H]2CC[C@@H]3CCCC[C@@H]3C2)cc1, C17H24S

Rotational constants (GHz): 0.587, 0.244, 0.208

42
C17H24S
C -1.25 -0.06 3.49
C -0.78 -1.52 1.51
C 4.26 -0.48 -1.04
S -0.60 -0.12 -3.04
H -1.44 -0.05 4.57
H -1.86 -2.11 3.27
H 4.10 1.40 -0.02
H 2.19 2.19 -1.37
H -1.52 -1.96 -1.08
H 4.16 -2.26 -2.24
C -1.08 1.45 -0.78
H 1.07 0.76 -4.42
H -2.02 1.74 -1.26
C -0.99 -1.48 3.01
H -3.22 0.82 0.78
H 0.25 -0.24 -0.83
C -2.27 0.52 1.23
H -2.74 -0.71 -1.24
H -0.13 -1.91 3.53
C -1.22 1.50 0.73
H 2.22 -1.48 -3.56
H 0.69 1.92 -3.16
C 2.62 1.21 -1.56
C -0.73 0.04 -1.24
C -2.44 0.56 2.75
C -1.97 -0.91 0.76
C 3.73 -1.29 -2.05
C 0.89 0.87 -3.35
H -2.60 1.59 3.08
H -2.84 -1.53 1.00
H -1.49 2.51 1.05
H -0.25 1.29 1.19
H -0.63 -2.55 1.17
C 2.65 -0.85 -2.80
C 3.70 0.77 -0.80
H -3.34 -0.00 3.02
H 5.10 -0.82 -0.45
H -0.32 2.16 -1.12
H -0.35 0.55 3.33
H 0.14 -0.98 1.26
C 2.08 0.41 -2.56
C -1.78 -0.95 -0.76